**Computed geometry (gas phase, Å, at the energy minimum)**

CN(C)N1CC[C@@H](Cc2ccccc2)CC1=O, C14H20N2O

Rotational constants (GHz): 1.245, 0.198, 0.192

37
CN(C)N1CC[C@@H](Cc2ccccc2)CC1=O
C 1.55 -0.65 3.96
N 1.46 0.63 3.27
C 2.57 1.52 3.58
N 1.27 0.48 1.88
C -0.08 0.83 1.46
C -0.23 0.91 -0.04
C 0.38 -0.32 -0.70
C 0.17 -0.34 -2.21
C -1.28 -0.46 -2.61
C -1.99 0.65 -3.06
C -3.34 0.54 -3.39
C -3.99 -0.68 -3.27
C -3.29 -1.79 -2.82
C -1.94 -1.68 -2.49
C 1.86 -0.34 -0.36
C 2.19 -0.16 1.11
O 3.27 -0.54 1.56
H 0.67 -1.24 3.71
H 1.54 -0.46 5.03
H 2.45 -1.21 3.69
H 2.44 2.45 3.03
H 3.54 1.09 3.32
H 2.54 1.74 4.64
H -0.78 0.09 1.87
H -0.32 1.79 1.93
H 0.28 1.80 -0.42
H -1.29 1.01 -0.29
H -0.10 -1.20 -0.27
H 0.73 -1.19 -2.62
H 0.60 0.56 -2.64
H -1.49 1.60 -3.16
H -3.88 1.41 -3.74
H -5.04 -0.76 -3.53
H -3.79 -2.75 -2.73
H -1.40 -2.55 -2.14
H 2.33 -1.28 -0.66
H 2.37 0.46 -0.90

N#CC(=O)CC(=O)CN, C5H6N2O2

Rotational constants (GHz): 2.849, 1.121, 1.004

15
N#CC(=O)CC(=O)CN
N 1.74 3.02 0.05
C 1.57 1.88 0.18
C 1.36 0.43 0.39
O 2.11 -0.37 -0.10
C 0.22 0.05 1.31
C -0.62 -1.08 0.72
O -1.07 -1.96 1.41
C -0.87 -1.02 -0.78
N -0.72 0.34 -1.27
H -0.42 0.91 1.49
H 0.63 -0.30 2.26
H -1.83 -1.49 -0.98
H -0.10 -1.64 -1.23
H -0.42 0.36 -2.24
H -1.59 0.86 -1.21

C#C[C@@H]1CC[C@@H](Cl)[C@H](C)[C@]2(N(C)C)[C@H](S(C)(=O)=O)CS[C@]12/C=N/O, C16H25ClN2O3S2

Rotational constants (GHz): 0.250, 0.213, 0.154

49
C#C[C@@H]1CC[C@@H](Cl)[C@H](C)[C@]2(N(C)C)[C@H](S(C)(=O)=O)CS[C@]12/C=N/O
C -2.46 2.20 3.38
C -1.53 1.69 2.83
C -0.36 1.10 2.15
C 0.82 2.04 2.43
C 2.22 1.58 2.03
C 2.31 1.08 0.60
Cl 4.06 1.06 0.14
C 1.64 -0.31 0.46
C 2.50 -1.38 -0.20
C 0.16 -0.31 -0.07
N -0.35 -1.67 0.16
C -0.36 -2.22 1.50
C -1.45 -2.26 -0.59
C -0.05 0.08 -1.57
S 0.80 -0.81 -2.90
C -0.28 -0.49 -4.26
O 2.05 -0.16 -3.17
O 0.76 -2.23 -2.67
C 0.18 1.57 -1.77
S -0.58 2.37 -0.33
C -0.73 0.83 0.65
C -2.16 0.34 0.62
N -2.95 0.63 -0.33
O -4.18 -0.03 -0.13
H -3.30 2.65 3.87
H -0.17 0.13 2.61
H 0.82 2.22 3.51
H 0.61 3.00 1.96
H 2.57 0.79 2.69
H 2.90 2.43 2.16
H 1.89 1.82 -0.07
H 1.53 -0.63 1.49
H 1.93 -2.29 -0.32
H 3.37 -1.58 0.43
H 2.88 -1.07 -1.17
H -0.42 -3.30 1.42
H -1.23 -1.89 2.10
H 0.54 -1.99 2.06
H -2.44 -2.05 -0.16
H -1.46 -1.96 -1.63
H -1.30 -3.34 -0.58
H -1.10 -0.10 -1.77
H -0.32 0.58 -4.47
H 0.18 -1.01 -5.10
H -1.26 -0.90 -4.06
H 1.24 1.81 -1.86
H -0.33 1.93 -2.66
H -2.49 -0.31 1.43
H -4.72 0.32 -0.85

CO/C(CC=O)=N/CBr, C5H8BrNO2

Rotational constants (GHz): 1.352, 0.680, 0.499

17
CO/C(CC=O)=N/CBr
C 1.87 -0.94 -1.53
O 1.20 0.25 -1.10
C 0.36 0.10 -0.07
C -0.32 1.40 0.26
C -1.58 1.53 -0.56
O -2.69 1.58 -0.08
N 0.18 -1.04 0.47
C -0.78 -1.14 1.53
Br 0.01 -0.62 3.26
H 2.50 -0.63 -2.36
H 2.47 -1.35 -0.72
H 1.15 -1.69 -1.85
H -0.57 1.46 1.32
H 0.36 2.21 -0.01
H -1.44 1.55 -1.65
H -1.07 -2.17 1.67
H -1.65 -0.50 1.42

CO/C(CC=O)=N\CBr, C5H8BrNO2

Rotational constants (GHz): 1.904, 0.549, 0.525

17
CO/C(CC=O)=N\CBr
C -0.92 -1.33 1.24
O 0.22 -0.51 0.95
C 0.11 0.51 0.08
C -1.15 0.66 -0.73
C -1.10 -0.28 -1.92
O -1.91 -1.14 -2.13
N 1.08 1.30 -0.15
C 2.29 1.08 0.59
Br 3.35 -0.37 -0.20
H -1.67 -0.76 1.77
H -1.34 -1.76 0.34
H -0.54 -2.12 1.88
H -2.06 0.46 -0.16
H -1.15 1.68 -1.11
H -0.24 -0.12 -2.60
H 2.13 0.78 1.62
H 2.92 1.95 0.52